Calculated electron affinities of radicals (isolated molecules, 298.15 K, machine-learned potential, ±2 kJ/mol):

radical,anion,electron affinity (kJ/mol)
CO[CH]C(=O)NCC(F)(F)F,CO[CH-]C(=O)NCC(F)(F)F,138
[O]CCSSCOc1ccccc1,[O-]CCSSCOc1ccccc1,265
COCC(=O)[N]CC(F)(F)F,COCC(=O)[N-]CC(F)(F)F,328